## Dissociation curves, calculated (gas phase, molecules kept rigid in the shapes that they have in contact, zero with the same shapes far apart, machine-learned potential, ±0.004 eV)

### methylammonium (C[NH3+]) and chloroform (ClC(Cl)Cl), H···Cl

| distance (Å) | energy (eV) |
| --- | --- |
| 2.02 | -0.374 |
| 2.22 | -0.507 |
| 2.42 | -0.538 |
| 2.62 | -0.519 |
| 2.82 | -0.478 |
| 3.12 | -0.407 |
| 3.42 | -0.339 |
| 3.92 | -0.250 |
| 4.42 | -0.188 |
| 5.42 | -0.113 |
| 6.42 | -0.070 |
| 8.42 | -0.036 |

### COCSCF and acetic acid (CC(=O)O), O···C

| distance (Å) | energy (eV) |
| --- | --- |
| 2.62 | -0.204 |
| 2.82 | -0.312 |
| 3.02 | -0.337 |
| 3.22 | -0.322 |
| 3.42 | -0.288 |
| 3.72 | -0.229 |
| 4.02 | -0.174 |
| 4.52 | -0.106 |
| 5.02 | -0.065 |
| 6.02 | -0.026 |
| 7.02 | -0.012 |
| 9.02 | -0.004 |

### F[C@@H]1COCO1 and bromomethane (CBr), C···Br

| distance (Å) | energy (eV) |
| --- | --- |
| 3.39 | -0.082 |
| 3.59 | -0.148 |
| 3.79 | -0.163 |
| 3.99 | -0.154 |
| 4.19 | -0.135 |
| 4.49 | -0.105 |
| 4.79 | -0.079 |
| 5.29 | -0.048 |
| 5.79 | -0.030 |
| 6.79 | -0.013 |
| 7.79 | -0.007 |
| 9.79 | -0.002 |

### N#C[SiH2]CCN and pyridine (c1ccncc1), H···N

| distance (Å) | energy (eV) |
| --- | --- |
| 1.92 | -0.191 |
| 2.12 | -0.290 |
| 2.32 | -0.312 |
| 2.52 | -0.298 |
| 2.72 | -0.270 |
| 3.02 | -0.221 |
| 3.32 | -0.176 |
| 3.82 | -0.120 |
| 4.32 | -0.082 |
| 5.32 | -0.041 |
| 6.32 | -0.022 |
| 8.32 | -0.008 |

### N#C[C@@H](Br)CS and thiophene (c1ccsc1), S···S

| distance (Å) | energy (eV) |
| --- | --- |
| 3.54 | -0.167 |
| 3.74 | -0.244 |
| 3.94 | -0.263 |
| 4.14 | -0.252 |
| 4.34 | -0.227 |
| 4.64 | -0.184 |
| 4.94 | -0.145 |
| 5.44 | -0.093 |
| 5.94 | -0.060 |
| 6.94 | -0.027 |
| 7.94 | -0.013 |
| 9.94 | -0.004 |

### pyridine (c1ccncc1) and fluoroform (FC(F)F), N···C

| distance (Å) | energy (eV) |
| --- | --- |
| 2.86 | -0.096 |
| 3.06 | -0.192 |
| 3.26 | -0.214 |
| 3.46 | -0.202 |
| 3.66 | -0.178 |
| 3.96 | -0.139 |
| 4.26 | -0.107 |
| 4.76 | -0.069 |
| 5.26 | -0.046 |
| 6.26 | -0.023 |
| 7.26 | -0.013 |
| 9.26 | -0.006 |